Isomers (computed, gas phase, 298.15 K, from a machine-learned potential, ±1.3 kJ/mol):

**C3H6ClFO2**

| isomer | enthalpy above the lowest of these (kJ/mol) |
| --- | --- |
| FCOCOCCl | 92.2 |
| CO[C@@](O)(Cl)CF | 57.2 |
| OC(O)(CF)CCl | 21.3 |
| O[C@@H](F)[C@@H](O)CCl | 14.0 |
| OC(O)(Cl)CCF | 0.0 |

**C5H5N7O2S**

| isomer | enthalpy above the lowest of these (kJ/mol) |
| --- | --- |
| NC(=O)N/C(C#CNc1nnns1)=N\O | 0.4 |
| NC(=O)N/C(C#CNc1nnns1)=N/O | 0.0 |

**C7H13NO2S**

| isomer | enthalpy above the lowest of these (kJ/mol) |
| --- | --- |
| CS[C@@H]1CO[C@@H](NC(C)=O)C1 | 1.2 |
| CS[C@@H]1CO[C@H](NC(C)=O)C1 | 0.0 |

**C14H10N4O2**

| isomer | enthalpy above the lowest of these (kJ/mol) |
| --- | --- |
| C#C[C@@H]1Cc2[nH]c(C=O)nc2[C@@H]1C(=O)c1cncnc1 | 9.2 |
| C#C[C@@H]1Cc2[nH]c(C=O)nc2[C@H]1C(=O)c1cncnc1 | 0.0 |

**C17H23NO3S**

| isomer | enthalpy above the lowest of these (kJ/mol) |
| --- | --- |
| O=S(=O)(Nc1ccccc1)[C@@]12CCCC[C@@H]1[C@@H]1CCC[C@H]1O2 | 55.7 |
| O=S(=O)(Nc1ccccc1)[C@@]12CCCC[C@@H]1[C@H]1CCC[C@@H]1O2 | 49.5 |
| O=S(=O)(Nc1ccccc1)[C@@]12CCCC[C@@H]1[C@@H]1CCC[C@@H]1O2 | 12.0 |
| O=S(=O)(Nc1ccccc1)[C@@]12CCCC[C@@H]1[C@H]1CCC[C@H]1O2 | 0.0 |

**C21H26N2S**

| isomer | enthalpy above the lowest of these (kJ/mol) |
| --- | --- |
| C#Cc1c(S)cccc1CCC[C@@]12CC[C@H](C#C)C[C@@H]1NCNC2 | 25.0 |
| C#Cc1c(S)cccc1CCC[C@@]12CC[C@H](C#C)C[C@H]1NCNC2 | 11.7 |
| C#Cc1c(S)cccc1CCC[C@@]12CC[C@@H](C#C)C[C@H]1NCNC2 | 9.8 |
| C#Cc1c(S)cccc1CCC[C@@]12CC[C@@H](C#C)C[C@@H]1NCNC2 | 0.0 |